Molecules heated until they break, 1.5 ps at each temperature, computed:

SMILES	first breaks at (K)	bonds broken	pieces
OCC1CCC1CO	4000	3 C–C and C–H	C3H4O, C2H4 (ethylene), CH3O and H
ONC12CC(C#Cc3ccccc3)(C1)C2	3200	C–C and N–O	C13H12N and HO
CNN[SiH](NNC)NNC	3200	C–H, C–N, N–N and N–Si	CH7N3Si, CH3N, CH3, H2N2 and H
CC12C3(CC4CC4)C4(PPS)C1(NNC15CC6CC(CC(C6)C1)C5)C1(C5CC5)C2(OONSCl)C3(C(=O)SSP)C41C(=O)/N=N/C(F)(F)F	1000	2 C–C and O–O	C29H37F3N4O3P3S3 and HNSClO

---

SMILES                                                                                                  first breaks at (K)  bonds broken                               pieces
COPOOc1sc(C2CCCCC2)cc1C(O)(F)F                                                                          1000                 O–O                                        C11H13F2O2S and CH4O2P
ON[PH]1=N[PH](NO)=NP(NO)(NO)=N1                                                                         4000                 N–O and N–P                                P3H7N6O2, H2NO and HO
BBC(F)(F)[SiH2][SiH](C(F)(F)BB)C(F)(F)BB                                                                2500                 2 B–B, B–C, 6 B–H, C–F, 3 C–Si and 2 Si–H  C2H9B5F4Si2 and CH3BF2
O=C(CC1CC1)N[SiH2]C1CCCCC1                                                                              4000                 5 C–C, C–H and N–Si                        C6H13Si, C2H4 (ethylene), C2H3 and CHNO
O=C(BC1CC1)[SiH](NF)C(=O)OS[N+](=O)[O-]                                                                 1800                 C–O and 2 C–Si                             C4H8BFN2O4SSi and CO
O=C(O)PC12C3C4C1C1(PC(=O)O)C4C3(PC(=O)O)C21                                                             3200                 7 C–C and 2 C–P                            C10H9O4P2 and CH2O2P
O=C(OC12CC3CC(CC(C3)C1)C2)C1COC([SiH2]NC2CC2)COC(NNSBr)CO1                                              3200                 N–S                                        C20H34N3O5Si and SBr
FC(F)(CS)Cc1ccc2ccc(P)cc2c1                                                                             4000                 C–F and C–H                                C13H12FPS and HF (hydrogen fluoride)
C1CC1/N=N/C12CC(N=N[PH]3=N[PH](N=NC45CC(/N=N/C6CC6)(C4)C5)=N[PH](N=NC45CC(/N=N/C6CC6)(C4)C5)=N3)(C1)C2  1800                 C–C, 4 C–N and 2 N–P                       C8H14N7P3, C8H11N2, C5H6, C3H5 and 3 N2
CC(C)(C)POOC12CC(c3cc(NP)c4ccc5cccc6ccc3c4c56)(C1)C2                                                    1800                 2 C–C and O–O                              C21H17NOP and C4H10OP
ONc1ccc(C=CC23CC4(C=Cc5ccc(NO)cc5)CC(C=Cc5ccc(NO)cc5)(C2)CC(C=Cc2ccc(NO)cc2)(C3)C4)cc1                  3200                 N–O                                        C42H43N4O3 and HO
c1ccc(N=NC2CCCC(N=Nc3ccccc3)C2)cc1                                                                      2500                 2 C–N                                      C12H15N2, C6H5 and N2
COC#CNC(=O)C(=O)[SiH](C#C/N=N/Cl)[Si](F)(CF)OC#N                                                        2500                 Cl–N and C–N                               C9H7ClF2N2O4Si2 and N2
BrN/C=C/SC1CC(S/C=C/NBr)C1S/C=C/NBr                                                                     2500                 Br–N                                       C10H14Br2N3S3 and Br
O=C(OC1CCCCC1)[SiH2]c1cc2ccc3cccc4ccc(c1C1CC1)c2c34                                                     2500                 C–O and C–Si                               C25H26OSi and CO
P/N=N/OOC=C[PH]1=NP(C=COO/N=N/P)(C=COO/N=N/P)=NP(C=COO/N=N/P)(C=COO/N=N/P)=N1                           1000                 N–O and N–P                                C10H19N11O10P7, H2P and N2
N#CB1NB(C#N)N(C#N)BN1C#N                                                                                none up to 4000      none                                       C4H2B3N7
BOOC(=O)OC(=O)N(BSSSC=C)[SiH2]/C=C/C(C)(C)C#N                                                           2500                 B–H, B–S, C–N, C–O and O–O                 C6H11BN2Si, C2H3S3, BHO, 2 CO2 and H
CC(C)(F)C#Cc1c(C#CC(C)(C)F)c(C#CC(C)(C)F)c(C#CC(C)(C)F)c(C#CC(C)(C)F)c1C#CC(C)(C)F                      3200                 C–F                                        C36H36F5 and F
O=C(C[PH]1=N[PH](CC(=O)N/N=N/Br)=NP(CC(=O)N/N=N/Br)(CC(=O)N/N=N/Br)=N1)N/N=N/Br                         1800                 4 Br–N, C–C and 4 N–N                      C7H13BrN6O3P3, CHNO, 4 N2 and 3 Br

---

| SMILES | first breaks at (K) | bonds broken | pieces |
| --- | --- | --- | --- |
| CC#CS[SiH2][SiH2][SiH2]N | 4000 | 2 Si–H and 2 Si–Si | C3H6SSi, SiH3N and H2Si |
| O=C(Nc1ccc(C(=O)O)cc1)Sc1sc(C(F)(F)[N+](=O)[O-])c(N=NS)c1-c1ccccc1 | 2500 | C–N | C19H12F2N3O3S3 and NO2 |
| CC(C)([SiH3])OO[Si]1(C(F)(F)NN/C=C/[SiH3])O[SiH](SCC(F)(F)F)O[Si](OOC#N)(C(=O)OOCl)O1 | 1000 | O–O | C10H19F5N3O9SSi5 and ClO |
| CC(C)(O[SiH3])OC(=O)C12C3C4C5C(C1C53BNNNc1ccccc1)C42N=NC1CCCCC1 | 3200 | 2 C–C, C–H, 2 C–N, C–O, N–N and 2 Si–H | C9H10BN2O2, C6H11, C6H6N, C3H7OSi and N2 |

---

SMILES                                                                                                                  first breaks at (K)  bonds broken                           pieces
O=C(SSPC12C3(P)C4C5(CNNS)C3(NO)C1(SSC13CC6CC(CC(C6)C1)C3)C5(SSC(F)(F)OC1CC1)C42NP)C1CCCCC1                              3200                 9 C–C, N–N, N–P, 2 P–H, P–S and 2 S–S  C10H15S, C7H12OPS2, C8H6N2OP2S2, C4H6F2OS, CH3N and 2 other small pieces
CC(C)(C)Oc1cscc1OC(C)(C)C                                                                                               3200                 C–H and C–O                            C8H12O2S and C4H8
Cl/C=C/C12CC(c3ccc4c(c3)C3c5ccc(C67CC(/C=C/Cl)(C6)C7)cc5C4(C45CC(/C=C/Cl)(C4)C5)c4cc(C56CC(/C=C/Cl)(C5)C6)ccc43)(C1)C2  4000                 8 C–C, C–Cl and 3 C–H                  C48H41Cl3 and HCl
Cc1ccc(-c2sc(-c3ccc(C)cc3)c(-c3ccc(C)cc3)c2-c2ccc(C)cc2)cc1                                                             none up to 4000      none                                   C32H28S

---

| SMILES | first breaks at (K) | bonds broken | pieces |
| --- | --- | --- | --- |
| CC(C)(NC(=O)Br)NC(C)(C)NC(=O)Br | 1800 | Br–C, C–N and 2 N–H | C7H13BrN2O, CHNO and HBr |
| SNNC#CSSC12CC3CC(C1)CC(SSC#CNNS)(C3)C2 | 2500 | C–C, C–S, 2 N–N and S–S | C10H14S, C2HNS2, C2HNS and 2 H2NS |
| [SiH3]O[SiH](O[SiH3])O[SiH3] | none up to 4000 | none | Si4H10O3 |
| CC#CB1NBNBN1C#CC | 4000 | B–H | C6H9B3N3 and H |
| C=C[SiH2][Si](Cl)(OP[SiH2]C(C)(C)C)c1ccc(NNC(F)F)cc1 | 4000 | C–Si, N–N, 2 Si–H and Si–Si | C10H18ClNOPSi3, CH2F2N, C2H3 and H |
| BC#CC(C)(C)CS(=O)(=O)OOc1ccc(CNO)cc1 | 1800 | O–O | C6H10BO3S and C7H8NO2 |
| N#Cc1cc2ccccc2cc1C#N | none up to 4000 | none | C12H6N2 |
| CONC(=O)[SiH2][SiH2][SiH2][SiH2]C(=O)NOC | 3200 | C–H, C–N, C–Si, N–H, 2 N–O, 4 Si–H and Si–Si | CH4NOSi3, SiH3N, CH3O, CH2O, CO (carbon monoxide) and 3 other small pieces |
| N#CC12CC(NC(=O)CC(=O)NC34CC(C#N)(C3)C4)(C1)C2 | 4000 | 5 C–C and C–N | C8H9N2O, C6H7N2 and CO |
| ONSSB1NB(SSNO)N(SSNO)B(SSNO)N1SSNO | 2500 | N–O and 2 N–S | B3H6N6S10O2, 2 H2NO and HO |
| BrNNC12c3ccccc3C(NNBr)(c3ccccc31)c1ccccc12 | 1800 | 2 Br–N and 2 N–H | C20H14N4 and 2 HBr (hydrogen bromide) |
| ONC12CC(C34CC([SiH3])(C3)C4)(C1)C2 | 3200 | 4 C–C and C–Si | C10H14NO and H3Si |
| O=CC12CC(C=O)(C1)C2 | 4000 | 3 C–C | C4H5O and C3H3O |
| FC1COC(F)COC(F)CO1 | 4000 | C–C, C–F, 2 C–H and 4 C–O | C2H3F, CHFO, CH2O, C2HO, HF and H |
| CSSSc1ccc(C(=O)NOOC(O)(F)F)cc1 | 1800 | O–O | C8H8NO2S3 and CHF2O2 |
| N#CNc1ccccc1CN=[N+]=[N-] | 3200 | C–H, N=N and N–H | C8H7N3 and N2 (nitrogen) |
| NONC(=O)OC(=O)c1ccsc1C(=O)OC(=O)NON | 1800 | N–O | C8H6N3O7S and H2NO |
| NNC(=O)N1BN(F)BNB1c1ccc(S)cc1 | none up to 4000 | none | C7H11B3FN5OS |
| [N-]=[N+]=NBNC12CC3CC(C1)CC(NBN=[N+]=[N-])(C3)C2 | 3200 | B–H and N=N | C10H18B2N6 and N2 (nitrogen) |
| O=COPC(F)(F)S(=O)(=O)C(F)(F)POC=O | 3200 | 2 C–P and 2 C–S | 2 CH2O2P, 2 CF2 (difluorocarbene) and SO2 |

---

| SMILES | first breaks at (K) | bonds broken | pieces |
| --- | --- | --- | --- |
| N[SiH2]c1cc2cc(P)ccc2cc1N=NS | 1800 | C–N and N–S | C10H12NPSSi and N2 |
| CONC(=O)c1c(NC23CC4CC(CC(C4)C2)C3)c([SiH3])cc([SiH2]C(=O)NC23CC(C=O)(C2)C3)c1OC | 3200 | 2 C~C, 3 C–C, C–N and C–O | C23H30N2O3Si2, CH4NO, CH3 and CO |
| C=Cc1scc(C(=O)C/N=N/C(=O)O)c1SNNOOC | 1800 | O–O | C9H9N4O4S2 and CH3O |
| CC(C)(C)PNC1COC(NPC(C)(C)C)COC(NPC(C)(C)C)CO1 | 2500 | C–P | C14H33N3O3P3 and C4H9 |
| O=C(NC(F)(F)F)[SiH](C(=O)NC(F)(F)F)[SiH](C(=O)NC(F)(F)F)C(=O)NC(F)(F)F | 3200 | C–F, C–N and 2 C–Si | C6H5F10N3O3Si2, CHF2N and CO (carbon monoxide) |
| N#C[SiH]1O[SiH2]O[SiH](C#N)O1 | none up to 4000 | none | C2H4N2O3Si3 |
| ONC(F)(F)N(C(F)(F)NO)C(F)(F)NO | 3200 | C–F, 2 C–N, 2 N–O and O–H | C2HF4N2, CH2FNO, H2NO, HF and O |
| [N-]=[N+]=NC12CC(C(C34CC(N=[N+]=[N-])(C3)C4)(C34CC(N=[N+]=[N-])(C3)C4)C34CC(N=[N+]=[N-])(C3)C4)(C1)C2 | 3200 | 14 C–C and 4 N=N | C10H10N, 2 C3H4N, C3H4, C2H2N and 4 N2 |